Computed bonds broken and formed (gas phase, 298.15 K, bond dissociation enthalpies in kJ/mol, ±2 kJ/mol)

C=CC(N=C=O)c1ccc(F)cc1 + chloromethane, CCl -> methane, C + C=CC(N=C=O)c1ccc(F)cc1Cl; broken H-C in C=CC(N=C=O)c1ccc(F)cc1 474.0, C-Cl in chloromethane, CCl 349.7; formed H-C in methane, C 438.0, C-Cl in C=CC(N=C=O)c1ccc(F)cc1Cl 403.5; ΔH 823.7 - 841.5 = -17.8 kJ/mol

CC(C)(C)c1cccc(C(=O)O)n1 + hydrogen chloride, Cl -> CC(C)(C)Cl + 2-carboxypyridine, O=C(O)c1ccccn1; broken C-C in CC(C)(C)c1cccc(C(=O)O)n1 410.5, Cl-H in hydrogen chloride, Cl 431.1; formed C-Cl in CC(C)(C)Cl 357.3, C-H in 2-carboxypyridine, O=C(O)c1ccccn1 456.8; ΔH 841.6 - 814.1 = 27.5 kJ/mol